Computed vibrations (gas phase, harmonic)

**C#C/C=C/OP(=O)(O)O, C4H5O4P**

Vibrational wavenumbers, cm⁻¹: 37, 69, 89, 142, 180, 210, 262, 316, 359, 387, 433, 450, 484, 522, 554, 613, 668, 840, 865, 934, 946, 966, 1040, 1053, 1066, 1175, 1292, 1326, 1354, 1694, 2167, 3194, 3210, 3464, 3852, 3854
Zero-point energy: 57.3 kcal/mol
Entropy at 298.15 K (vibrations below 60 cm^-1 counted as 60): 420.7 J/(mol K)
Rotational constants (GHz): 4.036, 0.613, 0.603

**C#C/C=C\OP(=O)(O)O, C4H5O4P**

Vibrational wavenumbers, cm⁻¹: 29, 52, 88, 119, 173, 266, 277, 320, 352, 383, 442, 463, 516, 559, 626, 657, 688, 766, 864, 917, 939, 960, 1009, 1048, 1068, 1125, 1269, 1336, 1418, 1692, 2167, 3202, 3221, 3465, 3854, 3855
Zero-point energy: 57.4 kcal/mol
Entropy at 298.15 K (vibrations below 60 cm^-1 counted as 60): 419.7 J/(mol K)
Rotational constants (GHz): 3.008, 0.780, 0.716

**CC(=O)NCC(=O)OCCF, C6H10FNO3**

Vibrational wavenumbers, cm⁻¹: 23, 40, 45, 69, 82, 107, 150, 172, 231, 295, 299, 405, 451, 480, 519, 598, 624, 638, 711, 867, 891, 947, 997, 1015, 1026, 1062, 1075, 1116, 1151, 1183, 1240, 1245, 1276, 1288, 1330, 1391, 1408, 1425, 1443, 1481, 1482, 1491, 1501, 1513, 1554, 1743, 1790, 3057, 3060, 3068, 3088, 3090, 3133, 3145, 3150, 3159, 3640
Zero-point energy: 105.0 kcal/mol
Entropy at 298.15 K (vibrations below 60 cm^-1 counted as 60): 471.0 J/(mol K)
Rotational constants (GHz): 3.037, 0.393, 0.378